Proton affinities, calculated (isolated molecules, 298.15 K, ±0.5 kcal/mol)

ON=CC1CCCC1S:

{"ion_formed": "O[NH+]=CC1CCCC1S", "atom": "N", "proton_affinity_kcal_per_mol": 211.5}
{"ion_formed": "ON=CC1CCCC1[SH2+]", "atom": "S", "proton_affinity_kcal_per_mol": 198.0}
{"ion_formed": "[OH2+]N=CC1CCCC1S", "atom": "O", "proton_affinity_kcal_per_mol": 196.4}

C=CCC=NCC(N)=O:

{"ion_formed": "C=CCC=[NH+]CC(N)=O", "atom": "N", "proton_affinity_kcal_per_mol": 226.8}
{"ion_formed": "C=CCC=NCC(N)=[OH+]", "atom": "O", "proton_affinity_kcal_per_mol": 217.6}

CN(C)C1CCC(C#N)C1:

{"ion_formed": "C[NH+](C)C1CCC(C#N)C1", "atom": "N", "proton_affinity_kcal_per_mol": 231.0}
{"ion_formed": "CN(C)C1CCC(C#[NH+])C1", "atom": "N", "proton_affinity_kcal_per_mol": 197.3}

C=CC1CC(SC)OC1=O:

{"ion_formed": "C=CC1CC(SC)OC1=[OH+]", "atom": "O", "proton_affinity_kcal_per_mol": 203.9}
{"ion_formed": "C=CC1CC([SH+]C)OC1=O", "atom": "S", "proton_affinity_kcal_per_mol": 192.9}
{"ion_formed": "C=CC1CC(SC)[OH+]C1=O", "atom": "O", "proton_affinity_kcal_per_mol": 183.7}

COC1(NO)CCOCC1C:

{"ion_formed": "COC1(NO)CC[OH+]CC1C", "atom": "O", "proton_affinity_kcal_per_mol": 202.6}

CNC(=O)CCCO:

{"ion_formed": "CNC(=[OH+])CCCO", "atom": "O", "proton_affinity_kcal_per_mol": 227.2}

CC(=O)OCC#CCOC(C)=O:

{"ion_formed": "CC(=O)OCC#CCOC(C)=[OH+]", "atom": "O", "proton_affinity_kcal_per_mol": 206.6}
{"ion_formed": "CC(=O)OCC#CC[OH+]C(C)=O", "atom": "O", "proton_affinity_kcal_per_mol": 193.4}

COC1CC(COc2nc(Cl)c(Br)n2C(C)=O)C1:

{"ion_formed": "COC1CC(COc2[nH+]c(Cl)c(Br)n2C(C)=O)C1", "atom": "N", "proton_affinity_kcal_per_mol": 219.2}
{"ion_formed": "C[OH+]C1CC(COc2nc(Cl)c(Br)n2C(C)=O)C1", "atom": "O", "proton_affinity_kcal_per_mol": 215.4}
{"ion_formed": "COC1CC(COc2nc(Cl)c(Br)n2C(C)=[OH+])C1", "atom": "O", "proton_affinity_kcal_per_mol": 202.2}

C#CN1CC(S(C)(=O)=O)CC1=O:

{"ion_formed": "C#CN1CC(S(C)(=O)=O)CC1=[OH+]", "atom": "O", "proton_affinity_kcal_per_mol": 206.1}
{"ion_formed": "C#CN1CC(S(C)(=O)=[OH+])CC1=O", "atom": "O", "proton_affinity_kcal_per_mol": 187.7}

CC(=O)C1CC(Cc2ccccc2)OC1=O:

{"ion_formed": "CC(=O)C1CC(Cc2ccccc2)OC1=[OH+]", "atom": "O", "proton_affinity_kcal_per_mol": 210.7}
{"ion_formed": "CC(=[OH+])C1CC(Cc2ccccc2)OC1=O", "atom": "O", "proton_affinity_kcal_per_mol": 208.7}
{"ion_formed": "CC(=O)C1CC(Cc2ccccc2)[OH+]C1=O", "atom": "O", "proton_affinity_kcal_per_mol": 186.6}

CS(=O)(=O)c1cccc(CCl)c1:

{"ion_formed": "CS(=O)(=[OH+])c1cccc(CCl)c1", "atom": "O", "proton_affinity_kcal_per_mol": 197.0}